# Calculated bonds broken and formed (gas phase, 298.15 K, bond dissociation enthalpies in kJ/mol, machine-learned potential, ±2 kJ/mol)

COC(=O)COC(=O)C(O)[N+](=O)[O-] + water (O) -> O=C(O)C(O)[N+](=O)[O-] + COC(=O)CO
Broken: C-O in COC(=O)COC(=O)C(O)[N+](=O)[O-] 435, O-H in water (O) 496
Formed: C-O in O=C(O)C(O)[N+](=O)[O-] 462, O-H in COC(=O)CO 460
ΔH = 931 - 922 = 9 kJ/mol

O=S1(=O)CCC=C1C(F)(F)F + chlorine (ClCl) -> O=S1(=O)C(C(F)(F)F)=CCC1Cl + hydrogen chloride (Cl)
Broken: C-H in O=S1(=O)CCC=C1C(F)(F)F 417, Cl-Cl in chlorine (ClCl) 242
Formed: C-Cl in O=S1(=O)C(C(F)(F)F)=CCC1Cl 328, H-Cl in hydrogen chloride (Cl) 431
ΔH = 659 - 759 = -100 kJ/mol

COC(Cl)CCS(C)(=O)=O + hydrogen bromide (Br) -> CS(=O)(=O)CCBr + COCCl
Broken: C-C in COC(Cl)CCS(C)(=O)=O 372, Br-H in hydrogen bromide (Br) 365
Formed: C-Br in CS(=O)(=O)CCBr 286, C-H in COCCl 403
ΔH = 737 - 689 = 48 kJ/mol